Vibrations (computed, isolated molecules, harmonic)

CP(C)[C@H]1[C@H](OC(F)(F)F)CCCCCN1P(C)C, C12H24F3NOP2

Vibrational wavenumbers, cm⁻¹: 26, 42, 61, 64, 75, 79, 98, 128, 142, 176, 183, 196, 199, 211, 214, 228, 231, 242, 250, 258, 272, 292, 295, 315, 346, 356, 396, 424, 437, 462, 492, 515, 571, 615, 635, 660, 686, 690, 702, 720, 730, 750, 798, 818, 825, 833, 852, 862, 868, 885, 890, 908, 927, 951, 960, 967, 981, 998, 1040, 1069, 1080, 1122, 1136, 1150, 1181, 1190, 1203, 1219, 1256, 1269, 1277, 1297, 1309, 1313, 1314, 1320, 1328, 1331, 1355, 1372, 1384, 1385, 1400, 1407, 1411, 1417, 1459, 1463, 1463, 1472, 1474, 1475, 1480, 1483, 1489, 1491, 1494, 1503, 1513, 2993, 3019, 3021, 3021, 3026, 3027, 3029, 3029, 3052, 3060, 3064, 3068, 3074, 3081, 3088, 3105, 3107, 3108, 3109, 3110, 3126, 3127, 3136, 3159
Zero-point energy: 224.9 kcal/mol
Entropy at 298.15 K (vibrations below 60 cm^-1 counted as 60): 643.7 J/(mol K)
Rotational constants (GHz): 0.418, 0.241, 0.205

CP(C)[C@H]1[C@H]2SC[C@@H]2C[C@H]1Oc1cscc1C(N)=O, C13H18NO2PS2

Vibrational wavenumbers, cm⁻¹: 22, 39, 51, 70, 83, 90, 110, 153, 163, 180, 184, 193, 209, 216, 237, 269, 273, 293, 342, 348, 373, 380, 409, 469, 476, 500, 563, 592, 599, 604, 624, 631, 659, 684, 695, 710, 728, 744, 781, 806, 817, 835, 848, 860, 879, 886, 887, 910, 912, 931, 967, 971, 1017, 1033, 1057, 1072, 1089, 1098, 1136, 1149, 1166, 1197, 1201, 1208, 1220, 1236, 1262, 1292, 1315, 1316, 1330, 1332, 1361, 1378, 1384, 1415, 1435, 1465, 1468, 1475, 1481, 1485, 1489, 1493, 1594, 1618, 1740, 3018, 3023, 3025, 3034, 3044, 3051, 3067, 3074, 3110, 3110, 3122, 3131, 3138, 3156, 3260, 3264, 3572, 3719
Zero-point energy: 184.7 kcal/mol
Entropy at 298.15 K (vibrations below 60 cm^-1 counted as 60): 601.2 J/(mol K)
Rotational constants (GHz): 0.477, 0.184, 0.157

CP(C)[C@H]1[C@H](S)N[C@H]2[C@@H](Br)CC[C@@]21C(C)(C)C, C13H25BrNPS

Vibrational wavenumbers, cm⁻¹: 35, 60, 88, 96, 115, 124, 157, 175, 184, 212, 218, 231, 237, 258, 259, 265, 277, 290, 297, 304, 318, 332, 366, 368, 387, 412, 440, 447, 504, 528, 563, 616, 628, 681, 691, 710, 723, 745, 800, 826, 835, 851, 863, 895, 906, 917, 921, 946, 954, 961, 966, 975, 976, 994, 1014, 1041, 1049, 1061, 1079, 1126, 1161, 1190, 1215, 1221, 1230, 1249, 1254, 1263, 1278, 1292, 1297, 1305, 1314, 1317, 1330, 1334, 1343, 1390, 1402, 1404, 1430, 1434, 1460, 1465, 1473, 1480, 1482, 1484, 1489, 1498, 1502, 1508, 1516, 1529, 1539, 2689, 2835, 2978, 3024, 3025, 3035, 3037, 3044, 3048, 3079, 3082, 3098, 3102, 3106, 3107, 3109, 3119, 3125, 3139, 3140, 3143, 3147, 3149, 3186, 3523
Zero-point energy: 227.9 kcal/mol
Entropy at 298.15 K (vibrations below 60 cm^-1 counted as 60): 591.6 J/(mol K)
Rotational constants (GHz): 0.498, 0.213, 0.178

CP(C)[C@H]1[C@H](S)N[C@@H]2[C@H](Br)CC[C@@]21C(C)(C)C, C13H25BrNPS

Vibrational wavenumbers, cm⁻¹: 42, 60, 85, 125, 126, 144, 156, 169, 189, 197, 219, 229, 236, 245, 262, 268, 286, 291, 294, 305, 308, 327, 340, 375, 383, 412, 417, 438, 492, 515, 572, 595, 625, 692, 715, 721, 736, 785, 822, 827, 842, 856, 873, 882, 905, 919, 942, 953, 960, 964, 971, 977, 979, 995, 1033, 1044, 1055, 1073, 1108, 1115, 1130, 1179, 1191, 1210, 1223, 1241, 1243, 1261, 1269, 1279, 1284, 1305, 1317, 1326, 1333, 1348, 1351, 1361, 1383, 1403, 1408, 1435, 1465, 1468, 1473, 1476, 1488, 1490, 1493, 1498, 1503, 1510, 1516, 1526, 1533, 2697, 2972, 3023, 3024, 3029, 3033, 3041, 3050, 3074, 3079, 3096, 3098, 3100, 3104, 3105, 3106, 3110, 3119, 3122, 3126, 3129, 3135, 3149, 3150, 3480
Zero-point energy: 228.1 kcal/mol
Entropy at 298.15 K (vibrations below 60 cm^-1 counted as 60): 589.9 J/(mol K)
Rotational constants (GHz): 0.423, 0.222, 0.178